**Computed enthalpies of homolysis of O=[N+]([O-])c1ccsn1 (isolated molecules, 298.15 K, ±1.9 kJ/mol)**

bond: radicals formed; enthalpy of homolysis (kJ/mol)
- C-H: O=[N+]([O-])c1[c]csn1 + hydrogen atom, [H]; 497.4
- C-H: O=[N+]([O-])c1c[c]sn1 + hydrogen atom, [H]; 491.8
- C-N: O=[N+][O-] + [c]1ccsn1; 280.0